Conformers (calculated, isolated molecules, atoms numbered as in the SMILES, hydrogens last, from a machine-learned potential, ±0.004 eV)

**FC(F)(F)OCC[C@H](Br)CCl**

conformer	shape	energy above the lowest (eV)
1	F1-C2-O5-C6 60°; C2-O5-C6-C7 -180°; O5-C6-C7-C8 -61°; C6-C7-C8-Br9 -65°; C7-C8-C10-Cl11 -66°	0.000
2	F1-C2-O5-C6 60°; C2-O5-C6-C7 178°; O5-C6-C7-C8 -60°; C6-C7-C8-Br9 -65°; C7-C8-C10-Cl11 56°	0.043
3	F1-C2-O5-C6 180°; C2-O5-C6-C7 179°; O5-C6-C7-C8 -177°; C6-C7-C8-Br9 -68°; C7-C8-C10-Cl11 -67°	0.048
4	F1-C2-O5-C6 61°; C2-O5-C6-C7 178°; O5-C6-C7-C8 72°; C6-C7-C8-Br9 60°; C7-C8-C10-Cl11 -63°	0.056
5	F1-C2-O5-C6 64°; C2-O5-C6-C7 101°; O5-C6-C7-C8 68°; C6-C7-C8-Br9 62°; C7-C8-C10-Cl11 -63°	0.068

**FC(F)(F)OCC[C@H](S)Br**

conformer	shape	energy above the lowest (eV)
1	F1-C2-O5-C6 180°; C2-O5-C6-C7 179°; O5-C6-C7-C8 59°; C6-C7-C8-S9 -172°; C7-C8-S9-H16 -56°	0.000
2	F1-C2-O5-C6 180°; C2-O5-C6-C7 -179°; O5-C6-C7-C8 -61°; C6-C7-C8-S9 -62°; C7-C8-S9-H16 -60°	0.012
3	F1-C2-O5-C6 64°; C2-O5-C6-C7 101°; O5-C6-C7-C8 57°; C6-C7-C8-S9 -171°; C7-C8-S9-H16 -54°	0.038
4	F1-C2-O5-C6 56°; C2-O5-C6-C7 168°; O5-C6-C7-C8 -57°; C6-C7-C8-S9 -59°; C7-C8-S9-H16 79°	0.052
5	F1-C2-O5-C6 61°; C2-O5-C6-C7 -179°; O5-C6-C7-C8 176°; C6-C7-C8-S9 -172°; C7-C8-S9-H16 -54°	0.062

**FC(F)(F)c1ccc(CC[C@H](Br)C(F)(F)F)cc1**

conformer	shape	energy above the lowest (eV)
1	F1-C2-C5-C6 -29°; C7-C8-C9-C10 -72°; C8-C9-C10-C11 -58°; C9-C10-C11-Br12 -65°; C10-C11-C13-F14 -62°	0.000
2	F1-C2-C5-C6 152°; C7-C8-C9-C10 -88°; C8-C9-C10-C11 -179°; C9-C10-C11-Br12 -67°; C10-C11-C13-F14 -180°	0.049
3	F1-C2-C5-C6 -177°; C7-C8-C9-C10 -79°; C8-C9-C10-C11 178°; C9-C10-C11-Br12 -67°; C10-C11-C13-F14 57°	0.051
4	F1-C2-C5-C6 -89°; C7-C8-C9-C10 -112°; C8-C9-C10-C11 59°; C9-C10-C11-Br12 -167°; C10-C11-C13-F14 -66°	0.082
5	F1-C2-C5-C6 -88°; C7-C8-C9-C10 -85°; C8-C9-C10-C11 -172°; C9-C10-C11-Br12 65°; C10-C11-C13-F14 69°	0.082

**FC(F)[C@H](Br)CCc1cccs1**

conformer	shape	energy above the lowest (eV)
1	F1-C2-C4-Br5 -171°; C2-C4-C6-C7 -173°; C4-C6-C7-C8 56°; C6-C7-C8-C9 -105°	0.000
2	F1-C2-C4-Br5 62°; C2-C4-C6-C7 -172°; C4-C6-C7-C8 57°; C6-C7-C8-C9 -105°	0.044
3	F1-C2-C4-Br5 -166°; C2-C4-C6-C7 -70°; C4-C6-C7-C8 -59°; C6-C7-C8-C9 109°	0.067
4	F1-C2-C4-Br5 -170°; C2-C4-C6-C7 -171°; C4-C6-C7-C8 -179°; C6-C7-C8-C9 -102°	0.076
5	F1-C2-C4-Br5 -63°; C2-C4-C6-C7 -177°; C4-C6-C7-C8 179°; C6-C7-C8-C9 94°	0.080

**FC(F)CC[C@H](Br)[C@H]1CO1**

conformer	shape	energy above the lowest (eV)
1	F1-C2-C4-C5 179°; C2-C4-C5-C6 177°; C4-C5-C6-Br7 -66°; C5-C6-C8-C9 -145°	0.000
2	F1-C2-C4-C5 53°; C2-C4-C5-C6 59°; C4-C5-C6-Br7 177°; C5-C6-C8-C9 -152°	0.000
3	F1-C2-C4-C5 59°; C2-C4-C5-C6 179°; C4-C5-C6-Br7 -177°; C5-C6-C8-C9 -152°	0.006
4	F1-C2-C4-C5 -55°; C2-C4-C5-C6 -54°; C4-C5-C6-Br7 -57°; C5-C6-C8-C9 -145°	0.017
5	F1-C2-C4-C5 -61°; C2-C4-C5-C6 -174°; C4-C5-C6-Br7 65°; C5-C6-C8-C9 -140°	0.029

**FC(F)CC[C@H](Br)[C@@H]1CO1**

conformer	shape	energy above the lowest (eV)
1	F1-C2-C4-C5 60°; C2-C4-C5-C6 -177°; C4-C5-C6-Br7 -68°; C5-C6-C8-C9 23°	0.000
2	F1-C2-C4-C5 -171°; C2-C4-C5-C6 -53°; C4-C5-C6-Br7 -58°; C5-C6-C8-C9 -92°	0.009
3	F1-C2-C4-C5 180°; C2-C4-C5-C6 -175°; C4-C5-C6-Br7 -64°; C5-C6-C8-C9 -93°	0.030
4	F1-C2-C4-C5 -59°; C2-C4-C5-C6 179°; C4-C5-C6-Br7 66°; C5-C6-C8-C9 150°	0.034
5	F1-C2-C4-C5 179°; C2-C4-C5-C6 176°; C4-C5-C6-Br7 -175°; C5-C6-C8-C9 -96°	0.045